## Conformers of c1nn[nH]c1S[C@H]1CC[C@@H]2COC[C@@H]2C1 (calculated, gas phase, atoms numbered as in the SMILES, hydrogens last, from a machine-learned potential, ±0.004 eV)

conformer	shape	ΔE (eV)
1	N4-C5-S6-C7 93°; C5-S6-C7-C8 -59°; S6 on C7 equatorial; C11 on C10 equatorial; C13 on C14 axial	0.000
2	N4-C5-S6-C7 102°; C5-S6-C7-C8 176°; S6 on C7 equatorial; C11 on C10 equatorial; C13 on C14 axial	0.016
3	N4-C5-S6-C7 90°; C5-S6-C7-C8 66°; S6 on C7 equatorial; C11 on C10 equatorial; C13 on C14 axial	0.018
4	N4-C5-S6-C7 -90°; C5-S6-C7-C8 170°; S6 on C7 equatorial; C11 on C10 equatorial; C13 on C14 axial	0.021